Calculated positions (Å), relaxed molecules. Atoms in the order of the SMILES, hydrogens last

**C#CCCC(=S)OCC1CCC1**

atom x y z
C1 -0.550 -0.660 -2.967
C2 -1.304 -1.320 -2.298
C3 -2.207 -2.103 -1.457
C4 -2.219 -1.619 0.000
C5 -0.857 -1.766 0.624
S6 -0.225 -3.203 1.074
O7 -0.253 -0.591 0.706
C8 1.102 -0.548 1.186
C9 1.602 0.860 1.019
C10 0.784 2.045 1.583
C11 1.209 2.860 0.342
C12 1.525 1.528 -0.372
H13 0.114 -0.087 -3.566
H14 -3.218 -2.041 -1.859
H15 -1.907 -3.150 -1.477
H16 -2.520 -0.574 0.044
H17 -2.925 -2.226 0.561
H18 1.691 -1.261 0.608
H19 1.107 -0.872 2.228
H20 2.625 0.897 1.399
H21 1.053 2.426 2.566
H22 -0.280 1.821 1.560
H23 2.116 3.431 0.535
H24 0.467 3.513 -0.112
H25 2.407 1.479 -1.007
H26 0.661 1.158 -0.922

**C#CCc1ccc([N+](=O)[O-])s1**

atom x y z
C1 1.403 3.431 0.021
C2 1.640 2.256 -0.096
C3 1.907 0.825 -0.211
C4 0.668 -0.025 -0.148
C5 0.489 -1.252 -0.735
C6 -0.766 -1.830 -0.431
C7 -1.488 -1.006 0.382
N8 -2.810 -1.262 0.880
O9 -3.318 -0.392 1.579
O10 -3.335 -2.323 0.574
S11 -0.695 0.457 0.778
H12 1.197 4.468 0.117
H13 2.589 0.530 0.588
H14 2.417 0.620 -1.154
H15 1.233 -1.718 -1.364
H16 -1.131 -2.783 -0.780